# Calculated electron affinities of radicals (isolated molecules, 298.15 K, ±3 kJ/mol)

radical: anion, electron affinity (kJ/mol)
- CCN1CCC(c2ccccc2)[CH]C1=O: CCN1CCC(c2ccccc2)[CH-]C1=O, 155